Distorted molecules: calculated positions (Å) and forces (eV/Å, ±0.009); atoms in the order of the SMILES, hydrogens last

# N#CCC(=O)CC(=O)c1cccs1

Energy above the relaxed shape: 2.04 eV

Positions:
N1 -0.19 -2.60 2.04
C2 -0.33 -2.86 0.97
C3 -0.44 -3.05 -0.59
C4 -1.20 -1.93 -1.19
O5 -1.90 -2.13 -2.22
C6 -1.00 -0.48 -0.75
C7 0.44 -0.08 -0.67
O8 1.39 -0.82 -1.15
C9 0.69 1.26 -0.04
C10 -0.12 2.14 0.58
C11 0.57 3.18 1.07
C12 1.88 3.18 0.84
S13 2.37 1.79 0.01
H14 0.53 -3.13 -0.93
H15 -1.02 -3.99 -0.67
H16 -1.54 0.09 -1.24
H17 -1.38 -0.56 0.33
H18 -1.21 1.89 0.72
H19 0.01 4.05 1.59
H20 2.58 3.94 1.07

Forces:
N1 0.62 1.35 6.27
C2 -0.54 -1.22 -8.49
C3 -2.04 -0.95 4.37
C4 -1.53 1.14 -4.52
O5 1.62 0.17 2.99
C6 4.65 -7.68 6.82
C7 2.88 -0.80 -1.14
O8 -3.27 2.70 1.85
C9 2.33 -2.54 -1.54
C10 -3.31 -3.08 -0.62
C11 -2.49 5.17 2.81
C12 1.90 -0.12 -0.43
S13 -0.96 -0.44 -0.23
H14 1.59 -0.10 -0.90
H15 0.41 0.41 -0.56
H16 -5.23 5.68 -4.95
H17 0.36 0.75 -1.01
H18 1.30 0.72 -0.11
H19 1.31 -1.50 -0.82
H20 0.36 0.35 0.25

# CN(CCO)C(=O)CC(N)=O

Energy above the relaxed shape: 5.88 eV

Positions:
C1 0.90 2.24 -0.76
N2 0.66 0.99 0.15
C3 1.59 0.04 -0.05
C4 1.45 -0.60 -1.47
O5 0.26 -1.15 -1.67
C6 -0.44 1.03 0.80
O7 -1.22 1.76 0.64
C8 -0.77 -0.27 1.56
C9 -1.45 -1.28 1.03
N10 -2.81 -0.93 0.39
O11 -0.92 -2.41 0.71
H12 0.41 1.96 -1.72
H13 0.58 3.03 -0.24
H14 1.93 2.39 -0.83
H15 1.40 -0.82 0.80
H16 2.55 0.30 0.27
H17 2.20 -1.64 -1.54
H18 1.85 -0.12 -2.17
H19 -0.03 -1.78 -0.99
H20 -0.07 -0.87 2.13
H21 -1.40 0.11 2.32
H22 -3.02 0.14 0.43
H23 -3.30 -1.51 -0.16

Forces:
C1 -0.64 -4.90 -0.61
N2 3.53 5.09 -2.93
C3 -0.10 -5.90 1.57
C4 2.63 -7.61 7.27
O5 -3.88 0.08 -1.33
C6 7.04 -12.07 1.84
O7 -11.97 11.52 -1.20
C8 3.10 3.48 5.26
C9 -5.60 -7.67 -9.33
N10 5.40 5.11 5.33
O11 -1.93 3.37 1.65
H12 0.35 0.94 0.67
H13 -2.04 3.04 1.35
H14 1.67 -0.34 -0.50
H15 0.20 1.50 -2.37
H16 1.85 0.92 -0.33
H17 -0.81 2.81 0.76
H18 1.93 4.41 -5.66
H19 0.48 0.30 0.03
H20 1.12 0.85 0.02
H21 -0.85 0.78 1.18
H22 0.30 -3.05 -0.24
H23 -1.78 -2.66 -2.43

# C=CC[C@H]1CC[C@H](OC(F)(F)F)C1=O

Energy above the relaxed shape: 0.46 eV

Positions:
C1 -1.88 -3.00 -1.88
C2 -2.24 -2.14 -0.87
C3 -1.76 -0.72 -0.89
C4 -0.82 -0.41 0.23
C5 0.51 -1.10 0.19
C6 1.45 -0.17 1.04
C7 1.04 1.21 0.52
O8 1.39 2.23 1.46
C9 2.07 3.23 1.00
F10 3.30 2.83 0.52
F11 1.52 3.85 -0.04
F12 2.27 4.11 1.95
C13 -0.48 1.05 0.37
O14 -1.23 1.98 0.30
H15 -1.37 -2.69 -2.75
H16 -2.26 -4.03 -1.79
H17 -2.75 -2.44 -0.04
H18 -1.31 -0.45 -1.85
H19 -2.66 -0.09 -0.80
H20 -1.33 -0.64 1.23
H21 0.47 -2.09 0.60
H22 0.84 -1.22 -0.84
H23 2.50 -0.38 0.85
H24 1.26 -0.29 2.08
H25 1.44 1.39 -0.45

Forces:
C1 -1.97 0.00 2.83
C2 2.79 -0.27 -4.13
C3 -1.31 0.30 -0.17
C4 -0.83 0.21 2.03
C5 1.05 -0.18 0.37
C6 0.07 -0.27 -2.14
C7 -0.34 -0.89 1.88
O8 -1.23 -1.28 0.33
C9 1.64 0.53 -1.72
F10 -0.32 0.08 0.47
F11 -0.47 0.15 -0.11
F12 0.15 0.47 0.66
C13 -0.01 1.02 -0.73
O14 -0.22 -0.03 0.19
H15 0.53 0.29 -0.65
H16 0.40 0.49 -0.34
H17 -1.34 -0.91 1.95
H18 0.10 -0.18 -0.08
H19 0.33 0.16 0.08
H20 0.50 0.11 -1.16
H21 -0.03 -0.43 0.23
H22 0.20 0.28 0.02
H23 0.20 -0.04 0.01
H24 -0.36 0.11 0.95
H25 0.48 0.26 -0.78